## Geometry and vibrations of C=C[P@H]CCCO, C5H11OP (computed, isolated molecules, Å, at the energy minimum)

18
C5H11OP
C -1.7337 -0.4014 1.8752
C -0.4036 -0.4596 1.7634
P 0.5871 0.9937 1.2797
C 1.5095 0.3005 -0.1769
C 0.8444 0.6118 -1.5170
C -0.5950 0.1352 -1.6212
O -0.7270 -1.2608 -1.4000
H -2.3202 -1.2680 2.1509
H -2.2677 0.5231 1.6941
H 0.1056 -1.4003 1.9547
H 1.6221 0.7832 2.2184
H 2.5033 0.7498 -0.1539
H 1.6421 -0.7758 -0.0590
H 1.4264 0.1491 -2.3160
H 0.8551 1.6913 -1.6880
H -0.9724 0.3289 -2.6244
H -1.2271 0.6923 -0.9229
H -0.8488 -1.3928 -0.4571

Harmonic vibrations (cm^-1): 76, 85, 118, 172, 202, 253, 331, 333, 355, 498, 567, 658, 688, 743, 815, 876, 916, 928, 981, 1023, 1026, 1047, 1067, 1112, 1175, 1184, 1284, 1296, 1322, 1386, 1408, 1415, 1430, 1463, 1481, 1513, 1640, 2398, 3018, 3032, 3045, 3079, 3095, 3098, 3122, 3136, 3224, 3823
Zero-point energy: 95.7 kcal/mol
Entropy at 298.15 K (vibrations below 60 cm^-1 counted as 60): 389.0 J/(mol K)
Rotational constants (GHz): 2.574, 1.760, 1.204